## Electron affinities of radicals, computed (isolated molecules, 298.15 K, machine-learned potential, ±0.5 kcal/mol)

| radical | anion | electron affinity (kcal/mol) |
| --- | --- | --- |
| C=CC[CH]C(=O)N(C)C | C=CC[CH-]C(=O)N(C)C | 37.3 |
| O=C1NC[C]1CCO | O=C1NC[C-]1CCO | 43.5 |
| CS[CH]C(=O)CP(C)C | CS[CH-]C(=O)CP(C)C | 47.3 |
| CSCC(=O)[CH]P(C)C | CSCC(=O)[CH-]P(C)C | 51.5 |
| [O]CCC1CNC1=O | O=C1NCC1CC[O-] | 51.5 |
| O=C1[N]CC1CCO | O=C1[N-]CC1CCO | 74.2 |
| [O]B(O)COC=CC=O | O=CC=COCB([O-])O | 84.3 |